## Conformers, calculated (isolated molecules, atoms numbered as in the SMILES, hydrogens last, machine-learned potential, ±0.004 eV)

### NNc1ncc(S)c(CCBr)n1

| conformer | shape | relative energy (eV) |
| --- | --- | --- |
| 1 | H13-N1-N2-C3 79°; N1-N2-C3-N4 -13°; C5-C6-S7-H17 -115°; C6-C8-C9-C10 -112°; C8-C9-C10-Br11 65° | 0.000 |
| 2 | H13-N1-N2-C3 -37°; N1-N2-C3-N4 166°; C5-C6-S7-H17 72°; C6-C8-C9-C10 -111°; C8-C9-C10-Br11 65° | 0.053 |
| 3 | H13-N1-N2-C3 -38°; N1-N2-C3-N4 -12°; C5-C6-S7-H17 114°; C6-C8-C9-C10 -176°; C8-C9-C10-Br11 180° | 0.056 |
| 4 | H13-N1-N2-C3 75°; N1-N2-C3-N4 -11°; C5-C6-S7-H17 -97°; C6-C8-C9-C10 -88°; C8-C9-C10-Br11 -179° | 0.064 |

### NNc1nccc(C(=O)CCS(=O)(=O)c2cccnc2)n1

| conformer | shape | relative energy (eV) |
| --- | --- | --- |
| 1 | H22-N1-N2-C3 -38°; N1-N2-C3-N4 -15°; C6-C7-C8-O9 -1°; C7-C8-C10-C11 -140°; C8-C10-C11-S12 89° | 0.000 |
| 2 | H22-N1-N2-C3 40°; N1-N2-C3-N4 -166°; C6-C7-C8-O9 0°; C7-C8-C10-C11 -144°; C8-C10-C11-S12 89° | 0.005 |
| 3 | H22-N1-N2-C3 41°; N1-N2-C3-N4 -169°; C6-C7-C8-O9 1°; C7-C8-C10-C11 -180°; C8-C10-C11-S12 -180° | 0.056 |
| 4 | H22-N1-N2-C3 40°; N1-N2-C3-N4 11°; C6-C7-C8-O9 -2°; C7-C8-C10-C11 179°; C8-C10-C11-S12 176° | 0.061 |
| 5 | H22-N1-N2-C3 38°; N1-N2-C3-N4 13°; C6-C7-C8-O9 -1°; C7-C8-C10-C11 176°; C8-C10-C11-S12 175° | 0.070 |

### NNc1nccc(CC(=O)N2CC[C@H]3NCO[C@H](F)[C@H]3[C@H]2N)n1

| conformer | shape | relative energy (eV) |
| --- | --- | --- |
| 1 | H24-N1-N2-C3 -79°; N1-N2-C3-N4 15°; C6-C7-C8-C9 56°; C7-C8-C9-O10 -105°; C8-C9-N11-C12 -176°; C13 on C14 equatorial; F19 on C18 axial; C21 on C20 axial; hydrogen bond N22-H···O17 2.22 Å | 0.000 |
| 2 | H24-N1-N2-C3 -78°; N1-N2-C3-N4 -168°; C6-C7-C8-C9 164°; C7-C8-C9-O10 106°; C8-C9-N11-C12 22°; C13 on C14 equatorial; F19 on C18 axial; C21 on C20 axial; hydrogen bond N22-H···O17 2.22 Å | 0.017 |
| 3 | H24-N1-N2-C3 -80°; N1-N2-C3-N4 14°; C6-C7-C8-C9 54°; C7-C8-C9-O10 -119°; C8-C9-N11-C12 173°; C13 on C14 equatorial; F19 on C18 axial; C21 on C20 axial | 0.171 |
| 4 | H24-N1-N2-C3 -81°; N1-N2-C3-N4 16°; C6-C7-C8-C9 -61°; C7-C8-C9-O10 1°; C8-C9-N11-C12 -176°; C13 on C14 equatorial; F19 on C18 axial; C21 on C20 axial; hydrogen bond N22-H···O17 2.20 Å | 0.174 |
| 5 | H24-N1-N2-C3 -81°; N1-N2-C3-N4 16°; C6-C7-C8-C9 -59°; C7-C8-C9-O10 -10°; C8-C9-N11-C12 7°; C13 on C14 equatorial; F19 on C18 axial; C21 on C20 axial | 0.197 |

### NNc1nccc(CC(=O)N2CC[C@H]3NCO[C@H](F)[C@H]3[C@@H]2N)n1

| conformer | shape | relative energy (eV) |
| --- | --- | --- |
| 1 | H24-N1-N2-C3 -82°; N1-N2-C3-N4 -165°; C6-C7-C8-C9 -167°; C7-C8-C9-O10 -100°; C8-C9-N11-C12 179°; C13 on C14 equatorial; F19 on C18 axial; C21 on C20 axial; hydrogen bond N15-H···N23 2.14 Å | 0.000 |
| 2 | H24-N1-N2-C3 -85°; N1-N2-C3-N4 -163°; C6-C7-C8-C9 -171°; C7-C8-C9-O10 -101°; C8-C9-N11-C12 178°; C13 on C14 equatorial; F19 on C18 axial; C21 on C20 axial; hydrogen bond N15-H···N23 2.17 Å | 0.067 |
| 3 | H24-N1-N2-C3 42°; N1-N2-C3-N4 -164°; C6-C7-C8-C9 57°; C7-C8-C9-O10 -98°; C8-C9-N11-C12 178° | 0.162 |
| 4 | H24-N1-N2-C3 -36°; N1-N2-C3-N4 -13°; C6-C7-C8-C9 -167°; C7-C8-C9-O10 -106°; C8-C9-N11-C12 -20° | 0.290 |
| 5 | H24-N1-N2-C3 -80°; N1-N2-C3-N4 16°; C6-C7-C8-C9 -76°; C7-C8-C9-O10 -1°; C8-C9-N11-C12 25°; C13 on C14 equatorial; F19 on C18 axial; C21 on C20 axial; hydrogen bond N22-H···O10 2.09 Å | 0.363 |

### NNc1nccc(CC(=O)N2CC[C@H]3NCO[C@@H](F)[C@H]3[C@H]2N)n1

| conformer | shape | relative energy (eV) |
| --- | --- | --- |
| 1 | H24-N1-N2-C3 -40°; N1-N2-C3-N4 -15°; C6-C7-C8-C9 -87°; C7-C8-C9-O10 90°; C8-C9-N11-C12 178°; C13 on C14 equatorial; F19 on C18 equatorial; C21 on C20 axial; hydrogen bond N22-H···O17 2.20 Å | 0.000 |
| 2 | H24-N1-N2-C3 -34°; N1-N2-C3-N4 -16°; C6-C7-C8-C9 69°; C7-C8-C9-O10 -8°; C8-C9-N11-C12 177°; C13 on C14 equatorial; F19 on C18 equatorial; C21 on C20 axial; hydrogen bond N22-H···O17 2.22 Å | 0.170 |
| 3 | H24-N1-N2-C3 -32°; N1-N2-C3-N4 -15°; C6-C7-C8-C9 -56°; C7-C8-C9-O10 -3°; C8-C9-N11-C12 6°; C13 on C14 equatorial; F19 on C18 equatorial; C21 on C20 axial | 0.262 |
| 4 | H24-N1-N2-C3 -76°; N1-N2-C3-N4 13°; C6-C7-C8-C9 162°; C7-C8-C9-O10 -83°; C8-C9-N11-C12 -40°; C13 on C14 axial; F19 on C18 axial; C21 on C20 equatorial; hydrogen bond N22-H···O10 2.05 Å | 0.330 |
| 5 | H24-N1-N2-C3 -34°; N1-N2-C3-N4 167°; C6-C7-C8-C9 83°; C7-C8-C9-O10 10°; C8-C9-N11-C12 -33°; C13 on C14 axial; F19 on C18 axial; C21 on C20 equatorial; hydrogen bond N22-H···O10 2.07 Å | 0.357 |

### NNc1ncccc1NC[C@H]1CCC[C@H]1OCc1cn[nH]n1

| conformer | shape | relative energy (eV) |
| --- | --- | --- |
| 1 | H23-N1-N2-C3 -79°; N1-N2-C3-N4 22°; C7-C8-N9-C10 8°; C8-N9-C10-C11 -174°; N9-C10-C11-C12 180°; hydrogen bond N9-H···N22 1.97 Å | 0.000 |
| 2 | H23-N1-N2-C3 107°; N1-N2-C3-N4 -20°; C7-C8-N9-C10 13°; C8-N9-C10-C11 179°; N9-C10-C11-C12 171°; hydrogen bond N1-H···N4 2.13 Å; hydrogen bond N2-H···N22 2.02 Å; hydrogen bond N9-H···O16 2.02 Å | 0.010 |
| 3 | H23-N1-N2-C3 -20°; N1-N2-C3-N4 -17°; C7-C8-N9-C10 -107°; C8-N9-C10-C11 -167°; N9-C10-C11-C12 -174°; hydrogen bond N9-H···N22 2.22 Å | 0.190 |
| 4 | H23-N1-N2-C3 -18°; N1-N2-C3-N4 -7°; C7-C8-N9-C10 -25°; C8-N9-C10-C11 -62°; N9-C10-C11-C12 -166° | 0.192 |
| 5 | H23-N1-N2-C3 -95°; N1-N2-C3-N4 9°; C7-C8-N9-C10 8°; C8-N9-C10-C11 -84°; N9-C10-C11-C12 178° | 0.240 |